Electron affinities of radicals, computed (isolated molecules, 298.15 K, from a machine-learned potential, ±0.5 kcal/mol)

radical: anion, electron affinity (kcal/mol)
[CH2]C(=O)C1CCCC1F: [CH2-]C(=O)C1CCCC1F, 49.6
CC(=O)[C]1CCCC1F: CC(=O)[C-]1CCCC1F, 46.8
CC[C](C)C(=O)N=[N+]=[N-]: CC[C-](C)C(=O)N=[N+]=[N-], 45.4